## Computed conformers of CS[C@@H]1CC[C@@H](NS(=O)(=O)c2cnnnc2)SC1 (isolated molecules, atoms numbered as in the SMILES, hydrogens last, machine-learned potential, ±0.1 kcal/mol)

{"conformer": "1", "shape": "C1-S2-C3-C4 58°; C5-C6-N7-S8 -147°; C6-N7-S8-O9 177°; N7-S8-C11-C12 98°; S2 on C3 equatorial; N7 on C6 equatorial", "relative_energy_kcal_per_mol": 0.00}
{"conformer": "2", "shape": "C1-S2-C3-C4 -169°; C5-C6-N7-S8 -104°; C6-N7-S8-O9 -39°; N7-S8-C11-C12 85°; S2 on C3 equatorial; N7 on C6 equatorial", "relative_energy_kcal_per_mol": 1.24}
{"conformer": "3", "shape": "C1-S2-C3-C4 -168°; C5-C6-N7-S8 -71°; C6-N7-S8-O9 -16°; N7-S8-C11-C12 64°; S2 on C3 equatorial; N7 on C6 equatorial", "relative_energy_kcal_per_mol": 2.11}
{"conformer": "4", "shape": "C1-S2-C3-C4 -72°; C5-C6-N7-S8 45°; C6-N7-S8-O9 173°; N7-S8-C11-C12 77°; S2 on C3 equatorial; N7 on C6 equatorial", "relative_energy_kcal_per_mol": 2.23}
{"conformer": "5", "shape": "C1-S2-C3-C4 -163°; C5-C6-N7-S8 -73°; C6-N7-S8-O9 -16°; N7-S8-C11-C12 69°", "relative_energy_kcal_per_mol": 4.86}